# Geometry, calculated (isolated molecules, Å, at the energy minimum)

## O=[N+]([O-])c1cscc1O, C4H3NO3S

12
C4H3NO3S
C 0.100 -1.728 0.788
H -1.058 1.079 1.625
O -0.916 0.148 1.862
C 0.754 -0.544 -1.283
C -0.276 -0.414 0.827
O 0.211 2.126 -1.688
N -0.152 1.643 -0.632
C 0.109 0.256 -0.378
H 1.130 -0.258 -2.248
O -0.741 2.276 0.254
H -0.058 -2.469 1.551
S 0.896 -2.115 -0.677

Rotational constants (GHz): 2.532, 1.231, 0.828

## O=[N+]([O-])c1cscc1[N+](=O)[O-], C4H2N2O4S

13
C4H2N2O4S
O 2.459 -1.344 -0.704
N -1.335 0.409 -1.315
C -0.617 0.352 -0.054
S 0.107 0.964 2.296
H -1.906 1.687 1.094
H 2.041 -0.468 1.814
C -1.022 1.077 1.024
O 0.489 -1.956 -1.401
C 1.135 -0.060 1.400
C 0.623 -0.306 0.164
O -2.551 0.516 -1.254
N 1.240 -1.268 -0.732
O -0.663 0.396 -2.332

Rotational constants (GHz): 1.203, 1.069, 0.602

## OCc1cscc1-c1ccccc1, C11H10OS

23
C11H10OS
C 2.832 0.174 -1.297
H -0.747 1.485 1.510
H -3.288 0.839 0.519
C -1.327 -0.561 1.273
C 2.400 1.336 -1.926
C 0.603 -0.199 -0.422
C -1.999 -1.589 1.877
C 1.942 -0.585 -0.549
C -0.303 -2.408 0.313
H 0.329 -3.027 -0.301
H -0.855 1.279 -0.975
C -0.327 -1.038 0.357
C 0.178 0.971 -1.057
H 2.286 -1.475 -0.039
C 1.074 1.731 -1.801
H 3.093 1.930 -2.505
S -1.458 -3.120 1.350
H -2.066 0.962 2.562
H 3.864 -0.138 -1.380
H -2.774 -1.510 2.623
H 0.729 2.632 -2.290
C -1.646 0.875 1.557
O -2.542 1.437 0.599

Rotational constants (GHz): 1.205, 0.505, 0.374

## OCc1cscc1C(F)(F)F, C6H5F3OS

16
C6H5F3OS
H -1.246 2.353 -1.444
H 0.985 -1.135 2.156
S 0.118 2.781 0.536
C 0.697 1.369 1.306
F -0.189 -1.366 -1.811
C -0.681 1.873 -0.663
H 1.314 1.443 2.186
O 1.857 -1.626 0.414
C -0.503 0.534 -0.468
C 0.300 0.225 0.674
H 1.617 -1.749 -0.507
C -1.113 -0.498 -1.351
F -2.027 -1.236 -0.707
C 0.710 -1.155 1.104
F -1.713 0.036 -2.414
H -0.125 -1.850 0.989

Rotational constants (GHz): 1.244, 0.867, 0.583